Isomers, computed (gas phase, 298.15 K)

**C16H31NO (±0.8 kcal/mol)**

{"isomer": "CC(C)(CCCO)[C@@H]1CCC[C@@H]2CNCC[C@@H]2C1", "relative_enthalpy_kcal_per_mol": 0.0}
{"isomer": "CC(C)(C)[C@@H]1CCCC[C@H]1OCN1CCCCC1", "relative_enthalpy_kcal_per_mol": 0.5}

**C6H4O (±0.17 kcal/mol)**

{"isomer": "C#C/C=C/C=C=O", "relative_enthalpy_kcal_per_mol": 1.3}
{"isomer": "C#C/C=C\\C=C=O", "relative_enthalpy_kcal_per_mol": 0.0}

**C7H7NO3 (±0.5 kcal/mol)**

{"isomer": "O=[N+]([O-])c1ccc(C2CC2)o1", "relative_enthalpy_kcal_per_mol": 97.6}
{"isomer": "C=C(C)c1ccc([N+](=O)[O-])o1", "relative_enthalpy_kcal_per_mol": 86.9}
{"isomer": "O=NOc1ccc(C2CC2)o1", "relative_enthalpy_kcal_per_mol": 94.9}
{"isomer": "CC(=O)Oc1ccc(C=O)[nH]1", "relative_enthalpy_kcal_per_mol": 0.0}
{"isomer": "O=NOc1ccc(CO)cc1", "relative_enthalpy_kcal_per_mol": 64.5}

**C13H13NO3 (±0.3 kcal/mol)**

{"isomer": "C=C(C)CC(=O)/C=C/c1ccc([N+](=O)[O-])cc1", "relative_enthalpy_kcal_per_mol": 0.0}
{"isomer": "C=C(C)CC(=O)/C=C\\c1ccc([N+](=O)[O-])cc1", "relative_enthalpy_kcal_per_mol": 4.9}

**C9H16FN3O (±0.2 kcal/mol)**

{"isomer": "NC(=O)[C@@]1(F)CCC[C@@H]2CNCN[C@@H]21", "relative_enthalpy_kcal_per_mol": 3.0}
{"isomer": "NC(=O)[C@@]1(F)CCC[C@@H]2CNCN[C@H]21", "relative_enthalpy_kcal_per_mol": 2.6}
{"isomer": "NC(=O)[C@@]1(F)CCC[C@H]2CNCN[C@H]21", "relative_enthalpy_kcal_per_mol": 0.5}
{"isomer": "NC(=O)[C@@]1(F)CCC[C@H]2CNCN[C@@H]21", "relative_enthalpy_kcal_per_mol": 0.0}

**C12H18N2O3S (±0.3 kcal/mol)**

{"isomer": "O=S(=O)(c1ccon1)[C@@]12CCCC[C@@H]1CCNC2", "relative_enthalpy_kcal_per_mol": 0.2}
{"isomer": "O=S(=O)(c1ccon1)[C@@]12CCCC[C@H]1CCNC2", "relative_enthalpy_kcal_per_mol": 0.0}